Distorted molecules, calculated forces (meV/Å, ±9) and positions (Å). Atoms in the order of the SMILES, hydrogens last

O=C(/C=C/[C@@H](O)CCO)OC(F)(F)F

Energy above the relaxed shape: 1927 meV

| atom | Fx (meV/Å) | Fy (meV/Å) | Fz (meV/Å) | x (Å) | y (Å) | z (Å) |
| --- | --- | --- | --- | --- | --- | --- |
| O1 | -2762 | 5 | -3244 | -3.606 | -0.943 | -1.120 |
| C2 | 3234 | 693 | 2590 | -2.687 | -0.738 | -0.456 |
| C3 | -1215 | -714 | -1070 | -1.420 | 0.078 | -0.695 |
| C4 | 689 | 2702 | -6868 | -0.443 | 0.219 | 0.213 |
| C5 | 222 | -4650 | 8623 | 0.811 | 0.999 | -0.249 |
| O6 | 1945 | 496 | -606 | 0.949 | 1.978 | 0.779 |
| C7 | -1537 | -39 | 5349 | 2.028 | 0.042 | -0.317 |
| C8 | 2657 | 1107 | -3083 | 3.239 | 0.648 | -0.759 |
| O9 | -1169 | -619 | 171 | 3.647 | 1.730 | 0.096 |
| O10 | 467 | 228 | 1036 | -2.647 | -1.309 | 0.803 |
| C11 | 2454 | -2139 | -553 | -3.751 | -1.972 | 1.280 |
| F12 | -1637 | 547 | -753 | -4.789 | -1.235 | 1.374 |
| F13 | -854 | 1417 | 66 | -3.903 | -3.137 | 0.578 |
| F14 | 384 | 19 | 1029 | -3.452 | -2.383 | 2.488 |
| H15 | -46 | -216 | 1450 | -1.356 | 0.453 | -1.757 |
| H16 | -15 | -1960 | 4721 | -0.488 | -0.223 | 1.080 |
| H17 | -1317 | 3610 | -7455 | 0.764 | 1.399 | -1.091 |
| H18 | -1310 | -198 | 477 | 1.895 | 2.280 | 0.679 |
| H19 | -246 | 447 | -1353 | 2.184 | -0.316 | 0.772 |
| H20 | -509 | -1564 | -1466 | 1.818 | -0.836 | -0.821 |
| H21 | -1023 | 503 | -27 | 4.110 | -0.066 | -0.833 |
| H22 | 1027 | -3 | 1453 | 2.971 | 0.992 | -1.838 |
| H23 | 563 | 329 | -483 | 4.294 | 2.264 | -0.336 |

F[C@@H]1OCOO1

Energy above the relaxed shape: 4746 meV

| atom | Fx (meV/Å) | Fy (meV/Å) | Fz (meV/Å) | x (Å) | y (Å) | z (Å) |
| --- | --- | --- | --- | --- | --- | --- |
| F1 | 581 | -174 | -1365 | -0.397 | -1.874 | 0.192 |
| C2 | 1573 | -840 | 2772 | -0.384 | -0.771 | -0.675 |
| O3 | 2969 | -8228 | -8753 | 0.768 | -0.049 | -0.419 |
| C4 | -4103 | -3586 | 9933 | 0.571 | 1.021 | 0.134 |
| O5 | -1561 | 5335 | -567 | -0.732 | 1.181 | 0.315 |
| O6 | -5805 | -1414 | -699 | -1.258 | 0.032 | -0.096 |
| H7 | 566 | 410 | 394 | -0.628 | -1.143 | -1.684 |
| H8 | 5853 | 7176 | -505 | 1.280 | 1.597 | 0.257 |
| H9 | -76 | 1321 | -1208 | 0.882 | 0.542 | 1.459 |

[N-]=[N+]=Cc1ccc(Br)o1

Energy above the relaxed shape: 457 meV

| atom | Fx (meV/Å) | Fy (meV/Å) | Fz (meV/Å) | x (Å) | y (Å) | z (Å) |
| --- | --- | --- | --- | --- | --- | --- |
| N1 | -1 | -11 | -5 | -0.335 | 2.987 | 1.902 |
| N2 | -12 | 62 | 30 | 0.294 | 2.138 | 1.482 |
| C3 | 11 | -14 | -11 | 0.999 | 1.160 | 0.992 |
| C4 | 14 | 534 | 360 | 0.366 | 0.155 | 0.184 |
| C5 | 1299 | 1423 | 1235 | 0.834 | -0.965 | -0.433 |
| C6 | 734 | -7064 | -4422 | -0.289 | -1.471 | -1.033 |
| C7 | -2172 | 2226 | 938 | -1.343 | -0.755 | -0.820 |
| Br8 | 161 | -83 | -19 | -3.129 | -0.835 | -1.295 |
| O9 | 1 | 762 | 494 | -0.973 | 0.300 | -0.043 |
| H10 | -18 | 0 | 1 | 2.048 | 1.155 | 1.224 |
| H11 | -90 | -93 | -84 | 1.847 | -1.322 | -0.420 |
| H12 | 76 | 2260 | 1484 | -0.317 | -2.458 | -1.681 |

CN(/C=C/[N+](=O)[O-])CC(F)(F)F

Energy above the relaxed shape: 3051 meV

| atom | Fx (meV/Å) | Fy (meV/Å) | Fz (meV/Å) | x (Å) | y (Å) | z (Å) |
| --- | --- | --- | --- | --- | --- | --- |
| C1 | -504 | -2057 | -5630 | 0.986 | -1.203 | 0.892 |
| N2 | 105 | 1494 | -2650 | -0.108 | -0.575 | 0.116 |
| C3 | 7619 | -3014 | 4255 | 0.020 | 0.271 | -1.045 |
| C4 | -2675 | -4838 | 6125 | 1.344 | 0.610 | -1.510 |
| N5 | 664 | 2531 | -3966 | 1.435 | 1.370 | -2.554 |
| O6 | -1626 | 464 | -437 | 2.618 | 1.604 | -2.930 |
| O7 | 1863 | 310 | -314 | 0.349 | 1.759 | -3.073 |
| C8 | 5168 | 1805 | 5428 | -1.443 | -0.687 | 0.612 |
| C9 | 6024 | 1498 | -6170 | -1.702 | 0.299 | 1.832 |
| F10 | -5635 | -672 | 3413 | -2.867 | 0.230 | 2.150 |
| F11 | -963 | 122 | 557 | -0.757 | 0.172 | 2.760 |
| F12 | 320 | -1244 | 1073 | -1.558 | 1.603 | 1.264 |
| H13 | 2045 | 3386 | 2778 | 1.571 | -0.553 | 1.347 |
| H14 | 1 | -1046 | 804 | 0.507 | -1.897 | 1.518 |
| H15 | -2255 | 158 | 1294 | 1.816 | -1.650 | 0.151 |
| H16 | -3506 | 1580 | -1750 | -0.834 | 0.625 | -1.390 |
| H17 | -1689 | 1076 | -1041 | 2.283 | 0.161 | -1.025 |
| H18 | -4537 | 1681 | -4846 | -2.109 | -0.472 | -0.032 |
| H19 | -419 | -3233 | 1076 | -1.644 | -1.602 | 0.991 |